**Geometry (computed, gas phase, Å, at the energy minimum)**

39
C11H24N2OSi
H 0.925 1.144 1.733
H -1.668 -0.364 -1.299
N -0.031 -3.772 -1.473
O -1.577 1.867 0.334
H 0.316 3.839 -0.440
H 0.317 2.224 -3.492
C -1.300 -0.489 -0.275
C 0.200 -1.535 2.290
C -0.276 1.660 -2.770
H -0.497 0.689 -3.215
H -0.561 3.095 1.708
C -1.062 2.127 1.656
N -0.923 -2.701 -1.182
H -1.593 -0.365 2.549
H -2.187 -0.620 0.348
C -0.510 -0.211 2.566
H -0.213 -4.518 -0.818
H -1.474 -2.601 1.442
H 2.919 0.991 -1.938
H 2.607 0.134 -0.432
H -0.266 0.128 3.576
H 1.851 3.632 -1.286
H -1.854 2.085 2.406
H 0.093 -3.330 1.133
C -0.423 -1.739 -0.198
C -0.135 0.908 1.611
C 2.164 0.429 -1.385
Si 0.638 1.493 -1.151
H 0.204 -2.132 3.204
H 1.250 -1.339 2.049
H -1.219 2.188 -2.621
H 0.619 -1.468 -0.434
H -1.082 -2.222 -2.057
C -0.586 0.788 0.129
H 0.935 -3.480 -1.341
C -0.435 -2.375 1.186
H 1.950 -0.477 -1.953
H 1.707 3.135 0.395
C 1.176 3.180 -0.557
SMILES: C[Si](C)(C)[C@@]12C[C@H](NN)CCC[C@@H]1CO2

39
C11H24N2OSi
H -1.994 0.013 1.004
H -1.565 -2.807 1.176
H -0.862 0.852 -2.214
C -0.124 0.104 -1.916
H -0.230 -3.189 2.269
H 2.314 -1.573 2.129
H -2.280 0.838 -0.525
C -0.715 -2.386 1.713
O -1.380 -1.501 -1.356
H 0.003 1.381 1.418
H 1.815 -3.633 0.183
C -0.571 -1.219 -2.528
N -1.667 2.661 1.246
H 0.556 -3.536 -1.049
H -1.093 -1.664 2.439
C 0.076 2.481 -0.416
H -1.614 1.619 2.978
H -3.075 1.688 2.249
H -1.178 -1.180 -3.430
H -1.178 3.520 1.460
H 0.358 3.434 0.041
C 1.244 0.730 -1.985
H 2.660 -0.409 0.859
H 0.225 -1.956 -2.648
C 1.379 1.820 -0.897
N -2.252 2.230 2.471
Si 0.489 -1.606 0.515
C -0.718 1.715 0.653
H 1.877 1.400 -0.022
H 2.042 2.602 -1.268
C 1.868 -0.799 1.499
H 2.033 -2.571 -1.202
H 1.396 1.171 -2.972
H 1.533 0.002 2.156
H -0.580 2.734 -1.250
C 1.294 -2.955 -0.498
H 2.027 -0.020 -1.852
C -1.498 0.493 0.158
C -0.612 -0.483 -0.586
SMILES: C[Si](C)(C)[C@@]12C[C@H](NN)CCC[C@H]1CO2

49
C15H28BClO3Si
C -1.028 1.191 2.394
C 1.446 -2.409 0.609
O 3.508 0.018 1.780
H -1.005 -3.957 0.072
Si -0.022 -1.781 -0.364
O -3.833 -0.255 0.341
H -2.667 1.358 -2.384
H 2.467 -0.793 3.696
H -2.067 1.490 -0.067
C -2.984 -0.326 -0.515
H -1.838 1.790 1.976
H 1.609 -3.444 0.296
H -1.872 -0.640 1.694
H 1.435 1.859 -3.211
H -1.329 0.958 3.415
C 1.319 1.415 1.418
H 0.701 2.037 3.405
H 1.906 2.362 -1.009
H -3.083 -1.070 -1.329
H 0.075 3.030 2.104
H 1.252 -2.423 1.681
H 2.033 2.219 1.192
H -1.793 -2.788 1.121
C -1.690 0.953 -2.104
C 0.563 1.171 0.080
H -2.271 -2.928 -0.569
C 0.285 1.999 2.400
C 0.779 1.341 -2.511
O 1.791 -0.227 3.316
H -0.049 2.083 0.012
B 2.231 0.325 2.145
Cl 2.895 0.289 -1.256
H 0.714 0.311 -2.854
H 3.734 0.354 0.910
H -0.191 -0.753 2.141
H -1.564 0.042 -2.696
C 1.450 1.382 -1.147
H -0.840 2.238 -3.567
C -0.512 0.029 0.124
H 0.410 -3.228 -2.260
C 0.317 -2.142 -2.174
H -0.491 -1.839 -2.840
C -0.619 1.947 -2.539
C -0.917 -0.124 1.626
C -1.421 -2.946 0.110
C -1.782 0.588 -0.617
H 1.249 -1.708 -2.531
H -0.669 2.863 -1.946
H 2.369 -1.863 0.432
SMILES: C[Si](C)(C)[C@@]12CCC[C@@H](B(O)O)[C@H]1[C@@H](Cl)CCC[C@H]2C=O